Computed conformers (gas phase, atoms numbered as in the SMILES, hydrogens last, from a machine-learned potential, ±0.4 kJ/mol)

**N[C@@]1(Br)C[C@@H]1[C@@](O)(c1nnns1)N(O)CCO**

conformer: shape | relative energy (kJ/mol)
- 1: H18-N1-C2-Br3 65°; C4-C5-C6-O7 -37°; C5-C6-O7-H23 -45°; C5-C6-C8-N9 79°; C5-C6-N13-O14 -44°; hydrogen bond O14-H···N9 2.06 Å | 0.00
- 2: H18-N1-C2-Br3 60°; C4-C5-C6-O7 -40°; C5-C6-O7-H23 -57°; C5-C6-C8-N9 59°; C5-C6-N13-O14 69°; hydrogen bond O17-H···O14 2.08 Å | 1.00
- 3: H18-N1-C2-Br3 -58°; C4-C5-C6-O7 -22°; C5-C6-O7-H23 -61°; C5-C6-C8-N9 65°; C5-C6-N13-O14 -46°; hydrogen bond O14-H···N9 2.16 Å | 6.36
- 4: H18-N1-C2-Br3 61°; C4-C5-C6-O7 -149°; C5-C6-O7-H23 -70°; C5-C6-C8-N9 59°; C5-C6-N13-O14 66°; hydrogen bond O7-H···O14 2.13 Å; hydrogen bond O14-H···O17 1.88 Å | 6.68
- 5: H18-N1-C2-Br3 -58°; C4-C5-C6-O7 -24°; C5-C6-O7-H23 -60°; C5-C6-C8-N9 71°; C5-C6-N13-O14 -52°; hydrogen bond O14-H···N9 2.07 Å | 11.19

**N[C@@]1(Br)C[C@@H]1[C@](O)(c1nnns1)N(O)CCO**

- 1: H18-N1-C2-Br3 68°; C4-C5-C6-O7 -20°; C5-C6-O7-H23 -55°; C5-C6-C8-N9 1°; C5-C6-N13-O14 59° | 0.00
- 2: H18-N1-C2-Br3 59°; C4-C5-C6-O7 -10°; C5-C6-O7-H23 -133°; C5-C6-C8-N9 133°; C5-C6-N13-O14 -60°; hydrogen bond O7-H···N9 2.09 Å | 1.40
- 3: H18-N1-C2-Br3 63°; C4-C5-C6-O7 -15°; C5-C6-O7-H23 85°; C5-C6-C8-N9 -34°; C5-C6-N13-O14 -66°; hydrogen bond O7-H···O14 2.02 Å; hydrogen bond O14-H···O17 2.07 Å | 8.54
- 4: H18-N1-C2-Br3 -63°; C4-C5-C6-O7 110°; C5-C6-O7-H23 -105°; C5-C6-C8-N9 91°; C5-C6-N13-O14 -177°; hydrogen bond O7-H···N9 2.02 Å; hydrogen bond O14-H···O17 1.97 Å; hydrogen bond O17-H···O7 1.97 Å | 13.32
- 5: H18-N1-C2-Br3 60°; C4-C5-C6-O7 -24°; C5-C6-O7-H23 -69°; C5-C6-C8-N9 111°; C5-C6-N13-O14 -61°; hydrogen bond O17-H···O7 1.96 Å | 17.03